Computed positions (Å), relaxed molecules. Atoms in the order of the SMILES, hydrogens last

12
C4H5F3
F 1.090 1.395 -0.748
C 1.148 1.099 0.601
C 0.230 -0.001 1.010
C -0.613 -0.737 0.288
C -0.877 -0.663 -1.176
F -0.629 -1.886 -1.727
F -2.204 -0.418 -1.371
H 2.178 0.828 0.833
H 0.901 2.010 1.149
H 0.285 -0.207 2.073
H -1.200 -1.498 0.787
H -0.309 0.079 -1.722

Bonds of each atom but hydrogen, with their lengths:
F1: C2 1.382
C2: F1 1.382, C3 1.490, H8 1.090, H9 1.091
C3: C2 1.490, C4 1.332, H10 1.084
C4: C3 1.332, C5 1.489, H11 1.083
C5: C4 1.489, F6 1.364, F7 1.363, H12 1.082
F6: C5 1.364
F7: C5 1.363

Double bond: C3=C4

C3=C4 Z: C2 and C5 on the same side

SMILES: FC/C=C\C(F)F


21
C7H8N2O3S
C 1.526 1.036 1.969
S -0.039 1.538 1.253
O 0.071 3.002 1.065
N 0.137 0.825 -0.282
C 1.105 1.248 -1.228
O 1.411 0.575 -2.168
O 1.620 2.449 -0.989
C -0.542 -0.420 -0.446
C 0.138 -1.590 -0.761
C -0.602 -2.763 -0.870
N -1.920 -2.840 -0.675
C -2.551 -1.705 -0.371
C -1.916 -0.475 -0.250
H 1.559 1.451 2.974
H 1.553 -0.052 2.003
H 2.336 1.437 1.363
H 1.118 2.921 -0.287
H 1.199 -1.586 -0.944
H -0.102 -3.689 -1.121
H -3.620 -1.777 -0.222
H -2.480 0.417 -0.018

Bonds of each atom but hydrogen, with their lengths:
C1: S2 1.793, H14 1.088, H15 1.089, H16 1.088
S2: C1 1.793, O3 1.480, N4 1.702
O3: S2 1.480
N4: S2 1.702, C5 1.418, C8 1.428
C5: N4 1.418, O6 1.196, O7 1.328
O6: C5 1.196
O7: C5 1.328, H17 0.984
C8: N4 1.428, C9 1.389, C13 1.389
C9: C8 1.389, C10 1.391, H18 1.077
C10: C9 1.391, N11 1.335, H19 1.082
N11: C10 1.335, C12 1.334
C12: N11 1.334, C13 1.390, H20 1.082
C13: C8 1.389, C12 1.390, H21 1.081

Double bonds: S2=O3, C5=O6
Aromatic bonds: C8:C9, C8:C13, C9:C10, C10:N11, N11:C12, C12:C13

SMILES: C[S@@](=O)N(C(=O)O)c1ccncc1


28
C11H16O
C 2.396 -0.682 -4.028
C 1.784 -1.050 -2.896
C 1.104 -0.118 -2.014
C 0.500 -0.476 -0.872
C -0.173 0.486 0.053
O -1.530 0.092 0.291
C -2.352 0.185 -0.787
C -3.659 -0.048 -0.697
C 0.515 0.536 1.400
C -0.131 1.338 2.551
C 0.355 0.238 3.520
C 0.483 -0.715 2.310
H 2.414 0.353 -4.341
H 2.892 -1.403 -4.660
H 1.781 -2.092 -2.599
H 1.097 0.926 -2.313
H 0.493 -1.518 -0.565
H -0.170 1.488 -0.391
H -1.873 0.450 -1.723
H -4.269 0.029 -1.582
H -4.119 -0.318 0.241
H 1.546 0.860 1.240
H -1.214 1.331 2.456
H 0.217 2.356 2.714
H -0.313 -0.058 4.325
H 1.332 0.479 3.937
H 1.336 -1.388 2.277
H -0.436 -1.277 2.152

Bonds of each atom but hydrogen, with their lengths:
C1: C2 1.338, H13 1.081, H14 1.079
C2: C1 1.338, C3 1.452, H15 1.084
C3: C2 1.452, C4 1.341, H16 1.086
C4: C3 1.341, C5 1.495, H17 1.086
C5: C4 1.495, O6 1.433, C9 1.513, H18 1.096
O6: C5 1.433, C7 1.359
C7: O6 1.359, C8 1.331, H19 1.084
C8: C7 1.331, H20 1.078, H21 1.079
C9: C5 1.513, C10 1.544, C12 1.547, H22 1.092
C10: C9 1.544, C11 1.544, H23 1.087, H24 1.088
C11: C10 1.544, C12 1.546, H25 1.087, H26 1.089
C12: C9 1.547, C11 1.546, H27 1.087, H28 1.089

Double bonds: C1=C2, C3=C4, C7=C8

C5 [C@@H]: H18, O6, C9 clockwise seen from C4
C3=C4 E: C2 and C5 on opposite sides

SMILES: C=C/C=C/[C@@H](OC=C)C1CCC1


18
C7H9NO
C -1.053 -3.712 0.160
C -0.963 -2.258 0.222
C -0.904 -1.056 0.289
C -0.793 0.403 0.350
C -0.814 0.872 1.744
N -0.814 1.235 2.842
C 0.479 0.883 -0.350
O 0.431 2.281 -0.394
C 1.629 2.832 -0.899
H -0.243 -4.122 -0.441
H -1.998 -4.019 -0.284
H -0.988 -4.139 1.158
H -1.642 0.860 -0.161
H 1.357 0.531 0.203
H 0.507 0.452 -1.355
H 1.505 3.909 -0.911
H 2.477 2.571 -0.260
H 1.828 2.477 -1.914

Bonds of each atom but hydrogen, with their lengths:
C1: C2 1.458, H10 1.089, H11 1.088, H12 1.087
C2: C1 1.458, C3 1.205
C3: C2 1.205, C4 1.464
C4: C3 1.464, C5 1.471, C7 1.529, H13 1.091
C5: C4 1.471, N6 1.156
N6: C5 1.156
C7: C4 1.529, O8 1.400, H14 1.096, H15 1.094
O8: C7 1.400, C9 1.412
C9: O8 1.412, H16 1.084, H17 1.093, H18 1.094

Triple bonds: C2#C3, C5#N6

C4 [C@@H]: H13, C5, C7 clockwise seen from C3

SMILES: CC#C[C@@H](C#N)COC


13
C4H4F2O2S
O -1.045 -0.050 -1.412
C -1.264 0.358 -0.300
S -2.580 1.480 0.095
C -0.448 -0.055 0.907
C 0.723 -0.917 0.493
O 0.880 -2.044 0.880
C 1.738 -0.299 -0.479
F 2.977 -0.700 -0.148
F 1.692 1.056 -0.373
H -3.030 1.531 -1.164
H -0.093 0.841 1.419
H -1.073 -0.625 1.593
H 1.525 -0.576 -1.510

Bonds of each atom but hydrogen, with their lengths:
O1: C2 1.205
C2: O1 1.205, S3 1.774, C4 1.514
S3: C2 1.774, H10 1.338
C4: C2 1.514, C5 1.512, H11 1.091, H12 1.089
C5: C4 1.512, O6 1.202, C7 1.535
O6: C5 1.202
C7: C5 1.535, F8 1.344, F9 1.360, H13 1.089
F8: C7 1.344
F9: C7 1.360

Double bonds: O1=C2, C5=O6

SMILES: O=C(S)CC(=O)C(F)F


24
C9H11NO2Si
C 2.024 -0.724 -2.252
C 1.435 0.390 -2.689
C -0.041 0.566 -2.853
Si -0.771 1.582 -1.450
C -0.632 0.654 0.166
C 0.592 0.548 0.842
C 0.703 -0.172 2.024
C -0.432 -0.788 2.527
N -0.324 -1.553 3.777
O -1.337 -2.088 4.204
O 0.772 -1.610 4.314
C -1.662 -0.711 1.897
C -1.750 0.015 0.716
H 1.447 -1.607 -2.012
H 3.095 -0.780 -2.129
H 2.050 1.255 -2.913
H -0.544 -0.403 -2.872
H -0.269 1.074 -3.793
H -2.204 1.842 -1.699
H -0.038 2.861 -1.348
H 1.474 1.030 0.442
H 1.639 -0.263 2.552
H -2.518 -1.205 2.330
H -2.709 0.087 0.218

Bonds of each atom but hydrogen, with their lengths:
C1: C2 1.334, H14 1.082, H15 1.079
C2: C1 1.334, C3 1.495, H16 1.085
C3: C2 1.495, Si4 1.880, H17 1.092, H18 1.093
Si4: C3 1.880, C5 1.869, H19 1.478, H20 1.478
C5: Si4 1.869, C6 1.402, C13 1.400
C6: C5 1.402, C7 1.388, H21 1.082
C7: C6 1.388, C8 1.386, H22 1.078
C8: C7 1.386, N9 1.469, C12 1.384
N9: C8 1.469, O10 1.223, O11 1.222
O10: N9 1.223
O11: N9 1.222
C12: C8 1.384, C13 1.389, H23 1.079
C13: C5 1.400, C12 1.389, H24 1.083

Double bonds: C1=C2, N9=O10
Aromatic bonds: C5:C6, C5:C13, C6:C7, C7:C8, C8:C12, C12:C13

SMILES: C=CC[SiH2]c1ccc([N+](=O)[O-])cc1


18
C5H11FO
C -1.228 -0.174 1.517
C -0.088 -0.435 0.539
C -0.403 -1.641 -0.340
C 0.179 0.810 -0.296
O 0.478 1.874 0.592
C 1.331 0.629 -1.256
F 1.571 1.850 -1.887
H -1.398 -1.051 2.141
H -2.152 0.035 0.974
H -1.010 0.675 2.157
H 0.821 -0.635 1.112
H -0.693 -2.490 0.277
H 0.446 -1.951 -0.947
H -1.238 -1.420 -1.010
H -0.722 1.050 -0.877
H 0.757 2.622 0.056
H 2.240 0.354 -0.720
H 1.112 -0.100 -2.034

Bonds of each atom but hydrogen, with their lengths:
C1: C2 1.525, H8 1.090, H9 1.092, H10 1.085
C2: C1 1.525, C3 1.525, C4 1.523, H11 1.093
C3: C2 1.525, H12 1.089, H13 1.089, H14 1.093
C4: C2 1.523, O5 1.418, C6 1.510, H15 1.099
O5: C4 1.418, H16 0.962
C6: C4 1.510, F7 1.395, H17 1.091, H18 1.088
F7: C6 1.395

C4 [C@@H]: H15, O5, C6 clockwise seen from C2

SMILES: CC(C)[C@@H](O)CF


30
C12H14ClNO2
C -1.693 -2.027 0.765
N -1.583 -1.280 2.003
C -2.388 -1.712 3.129
C -0.841 -0.166 2.049
O -0.815 0.474 3.192
C -0.113 0.319 0.953
C 0.646 1.489 1.127
O 0.695 2.124 2.216
C 1.462 2.063 -0.020
C 1.402 1.305 -1.312
C 0.447 1.616 -2.279
C 0.353 0.890 -3.460
C 1.231 -0.163 -3.675
Cl 1.123 -1.078 -5.143
C 2.196 -0.495 -2.733
C 2.273 0.244 -1.559
H -2.268 -2.927 0.963
H -0.711 -2.316 0.395
H -2.203 -1.447 -0.006
H -2.148 -2.744 3.380
H -2.183 -1.079 3.983
H -3.449 -1.648 2.883
H -0.185 1.283 3.013
H -0.133 -0.185 0.005
H 1.120 3.089 -0.157
H 2.490 2.126 0.341
H -0.237 2.436 -2.105
H -0.386 1.136 -4.208
H 2.874 -1.314 -2.922
H 3.022 -0.012 -0.820

Bonds of each atom but hydrogen, with their lengths:
C1: N2 1.450, H17 1.086, H18 1.088, H19 1.091
N2: C1 1.450, C3 1.450, C4 1.339
C3: N2 1.450, H20 1.089, H21 1.083, H22 1.091
C4: N2 1.339, O5 1.310, C6 1.402
O5: C4 1.310, H23 1.041
C6: C4 1.402, C7 1.405, H24 1.074
C7: C6 1.405, O8 1.262, C9 1.520
O8: C7 1.262
C9: C7 1.520, C10 1.499, H25 1.090, H26 1.091
C10: C9 1.499, C11 1.394, C16 1.395
C11: C10 1.394, C12 1.389, H27 1.082
C12: C11 1.389, C13 1.388, H28 1.080
C13: C12 1.388, Cl14 1.733, C15 1.389
Cl14: C13 1.733
C15: C13 1.389, C16 1.389, H29 1.080
C16: C10 1.395, C15 1.389, H30 1.083

Double bonds: C4=C6, C7=O8
Aromatic bonds: C10:C11, C10:C16, C11:C12, C12:C13, C13:C15, C15:C16

C4=C6 Z: O5 and C7 on the same side

SMILES: CN(C)/C(O)=C/C(=O)Cc1ccc(Cl)cc1